Reaction enthalpies from bond strengths (computed, isolated molecules, 298.15 K, bond dissociation enthalpies in kJ/mol, from a machine-learned potential, ±3 kJ/mol):

COC(=O)COC(=O)Cc1ccccc1 + C → CCOC(=O)Cc1ccccc1 + COC=O: ΔH 26.1 kJ/mol
  broken: C-C in COC(=O)COC(=O)Cc1ccccc1 382.7, C-H in C 438.0
  formed: C-C in CCOC(=O)Cc1ccccc1 378.7, C-H in COC=O 415.9

Nc1cncc(Cc2ccccc2)c1 + Cl → Nc1cc(Cc2ccccc2)cnc1Cl + [H][H]: ΔH 48.1 kJ/mol
  broken: C-H in Nc1cncc(Cc2ccccc2)c1 445.3, Cl-H in Cl 431.1
  formed: C-Cl in Nc1cc(Cc2ccccc2)cnc1Cl 392.9, H-H in [H][H] 435.4